**Computed bond dissociation enthalpies of COC(C=O)NC(=O)c1ccccc1 (gas phase, 298.15 K, machine-learned potential, ±0.6 kcal/mol)**

bond: radicals formed | bond dissociation enthalpy (kcal/mol)
C-H: COC(C=O)NC(=O)c1c[c]ccc1 + [H] | 113.0
C-H: COC(C=O)NC(=O)c1cc[c]cc1 + [H] | 112.9
C-H: COC(C=O)NC(=O)c1[c]cccc1 + [H] | 111.2
N-H: COC(C=O)[N]C(=O)c1ccccc1 + [H] | 108.2
C-C: COC(C=O)N[C]=O + [c]1ccccc1 | 102.3
C-H: [CH2]OC(C=O)NC(=O)c1ccccc1 + [H] | 97.7
C-N: COC([NH])C=O + O=[C]c1ccccc1 | 96.9
C-H: COC([C]=O)NC(=O)c1ccccc1 + [H] | 92.8
C-O: [CH3] + [O]C(C=O)NC(=O)c1ccccc1 | 83.8
C-N: CO[CH]C=O + [NH]C(=O)c1ccccc1 | 82.9
C-H: CO[C](C=O)NC(=O)c1ccccc1 + [H] | 81.9
C-C: CO[CH]NC(=O)c1ccccc1 + [CH]=O | 77.9
C-O: C[O] + O=C[CH]NC(=O)c1ccccc1 | 67.8